Conformers of CN1C[C@@H](O[C@@H](N)Br)[C@@](C)(/C=C\c2cccnc2)C[C@@H]1C(F)(F)F, computed (gas phase, atoms numbered as in the SMILES, hydrogens last, ±0.4 kJ/mol):

{"conformer": "1", "shape": "C3-C4-O5-C6 -86°; C4-O5-C6-N7 165°; O5-C6-N7-H32 174°; C4-C9-C11-C12 145°; C11-C12-C13-C14 61°; C1 on N2 equatorial; O5 on C4 equatorial; C10 on C9 equatorial; C11 on C9 axial; C21 on C20 equatorial", "energy_above_the_lowest_kj_per_mol": 0.00}
{"conformer": "2", "shape": "C3-C4-O5-C6 -86°; C4-O5-C6-N7 167°; O5-C6-N7-H32 59°; C4-C9-C11-C12 144°; C11-C12-C13-C14 62°; C1 on N2 equatorial; O5 on C4 equatorial; C10 on C9 equatorial; C11 on C9 axial; C21 on C20 equatorial", "energy_above_the_lowest_kj_per_mol": 11.55}
{"conformer": "3", "shape": "C3-C4-O5-C6 -109°; C4-O5-C6-N7 77°; O5-C6-N7-H32 60°; C4-C9-C11-C12 144°; C11-C12-C13-C14 62°; C1 on N2 equatorial; O5 on C4 equatorial; C10 on C9 equatorial; C11 on C9 axial; C21 on C20 equatorial", "energy_above_the_lowest_kj_per_mol": 12.46}
{"conformer": "4", "shape": "C3-C4-O5-C6 -90°; C4-O5-C6-N7 165°; O5-C6-N7-H32 -60°; C4-C9-C11-C12 143°; C11-C12-C13-C14 62°; C1 on N2 equatorial; O5 on C4 equatorial; C10 on C9 equatorial; C11 on C9 axial; C21 on C20 equatorial", "energy_above_the_lowest_kj_per_mol": 16.71}